## Conformers, calculated (isolated molecules, atoms numbered as in the SMILES, hydrogens last, ±0.004 eV)

### COc1ccc(CC(O)(O)C(=O)O)cc1

conformer,shape,relative energy (eV)
1,C1-O2-C3-C4 180°; C5-C6-C7-C8 -81°; C6-C7-C8-O9 67°; C7-C8-O9-H23 157°; C7-C8-O10-H24 53°; hydrogen bond O9-H···O12 2.17 Å,0.000
2,C1-O2-C3-C4 -180°; C5-C6-C7-C8 -76°; C6-C7-C8-O9 67°; C7-C8-O9-H23 -128°; C7-C8-O10-H24 -151°; hydrogen bond O9-H···O12 2.01 Å,0.008
3,C1-O2-C3-C4 179°; C5-C6-C7-C8 80°; C6-C7-C8-O9 -71°; C7-C8-O9-H23 178°; C7-C8-O10-H24 -44°,0.026
4,C1-O2-C3-C4 -1°; C5-C6-C7-C8 78°; C6-C7-C8-O9 -69°; C7-C8-O9-H23 -103°; C7-C8-O10-H24 -47°; hydrogen bond O9-H···O12 2.14 Å; hydrogen bond O13-H···O10 1.97 Å,0.027
5,C1-O2-C3-C4 -179°; C5-C6-C7-C8 85°; C6-C7-C8-O9 -64°; C7-C8-O9-H23 106°; C7-C8-O10-H24 154°; hydrogen bond O9-H···O12 2.08 Å; hydrogen bond O13-H···O10 2.14 Å,0.049

### CCO[C@@]1(F)CN[C@@H](O[C@@H](C(C)=O)[C@@H]2C[C@@H](F)CN2)OC1

conformer,shape,relative energy (eV)
1,C1-C2-O3-C4 170°; C2-O3-C4-F5 -68°; N7-C8-O9-C10 -66°; C8-O9-C10-C11 83°; O9-C10-C11-C12 -138°; O3 on C4 equatorial; F5 on C4 axial; O9 on C8 axial,0.000
2,C1-C2-O3-C4 166°; C2-O3-C4-F5 -66°; N7-C8-O9-C10 -169°; C8-O9-C10-C11 93°; O9-C10-C11-C12 4°; O3 on C4 equatorial; F5 on C4 axial; O9 on C8 axial; hydrogen bond N19-H···O13 2.14 Å,0.032
3,C1-C2-O3-C4 170°; C2-O3-C4-F5 -65°; N7-C8-O9-C10 -47°; C8-O9-C10-C11 167°; O9-C10-C11-C12 -44°; O3 on C4 equatorial; F5 on C4 axial; O9 on C8 axial,0.066
4,C1-C2-O3-C4 -174°; C2-O3-C4-F5 65°; N7-C8-O9-C10 -142°; C8-O9-C10-C11 161°; O9-C10-C11-C12 -69°; hydrogen bond N19-H···O20 2.15 Å,0.099
5,C1-C2-O3-C4 -65°; C2-O3-C4-F5 -33°; N7-C8-O9-C10 -161°; C8-O9-C10-C11 84°; O9-C10-C11-C12 17°,0.127

### CCO[C@@]1(F)CN[C@@H](O[C@@H](C(C)=O)[C@@H]2C[C@H](F)CN2)OC1

conformer,shape,relative energy (eV)
1,C1-C2-O3-C4 -171°; C2-O3-C4-F5 68°; N7-C8-O9-C10 -161°; C8-O9-C10-C11 95°; O9-C10-C11-C12 12°; hydrogen bond N19-H···O9 2.22 Å,0.000
2,C1-C2-O3-C4 165°; C2-O3-C4-F5 -67°; N7-C8-O9-C10 -69°; C8-O9-C10-C11 109°; O9-C10-C11-C12 16°; O3 on C4 axial; F5 on C4 equatorial; O9 on C8 equatorial,0.138
3,C1-C2-O3-C4 177°; C2-O3-C4-F5 -53°; N7-C8-O9-C10 -166°; C8-O9-C10-C11 92°; O9-C10-C11-C12 27°,0.169
4,C1-C2-O3-C4 175°; C2-O3-C4-F5 -54°; N7-C8-O9-C10 -150°; C8-O9-C10-C11 169°; O9-C10-C11-C12 18°; hydrogen bond N19-H···O13 2.09 Å,0.187

### CCO[C@@]1(F)CN[C@H](O[C@@H](C(C)=O)[C@@H]2C[C@@H](F)CN2)OC1

conformer,shape,relative energy (eV)
1,C1-C2-O3-C4 -167°; C2-O3-C4-F5 65°; N7-C8-O9-C10 177°; C8-O9-C10-C11 97°; O9-C10-C11-C12 17°; O3 on C4 equatorial; F5 on C4 axial; O9 on C8 equatorial,0.000
2,C1-C2-O3-C4 169°; C2-O3-C4-F5 -66°; N7-C8-O9-C10 175°; C8-O9-C10-C11 104°; O9-C10-C11-C12 9°; O3 on C4 equatorial; F5 on C4 axial; O9 on C8 equatorial,0.120
3,C1-C2-O3-C4 -112°; C2-O3-C4-F5 53°; N7-C8-O9-C10 -176°; C8-O9-C10-C11 86°; O9-C10-C11-C12 -136°; O3 on C4 equatorial; F5 on C4 axial; O9 on C8 equatorial,0.170
4,C1-C2-O3-C4 -166°; C2-O3-C4-F5 65°; N7-C8-O9-C10 100°; C8-O9-C10-C11 155°; O9-C10-C11-C12 1°; O3 on C4 equatorial; F5 on C4 axial; O9 on C8 equatorial; hydrogen bond N19-H···O13 2.16 Å,0.222
5,C1-C2-O3-C4 167°; C2-O3-C4-F5 -66°; N7-C8-O9-C10 66°; C8-O9-C10-C11 -77°; O9-C10-C11-C12 -44°; O3 on C4 equatorial; F5 on C4 axial; O9 on C8 equatorial,0.280

### CO[N@@]1C[C@@H]1C(C)C

conformer,shape,relative energy (eV)
1,C1-O2-N3-C4 -164°; C4-C5-C6-C7 87°,0.000
2,C1-O2-N3-C4 101°; C4-C5-C6-C7 95°,0.042
3,C1-O2-N3-C4 153°; C4-C5-C6-C7 -23°,0.063

### CO[N@@]1C[C@H]1C(C)C

conformer,shape,relative energy (eV)
1,C1-O2-N3-C4 106°; C4-C5-C6-C7 -88°,0.000
2,C1-O2-N3-C4 164°; C4-C5-C6-C7 -90°,0.004
3,C1-O2-N3-C4 -179°; C4-C5-C6-C7 -3°,0.098
4,C1-O2-N3-C4 164°; C4-C5-C6-C7 137°,0.118